Computed positions (bohr), a relaxed molecule. Atoms in no particular order

H1: at (-2.343, 0.323, 3.540)
C2: at (-1.679, 3.564, -0.439)
H3: at (-0.189, -4.136, 1.182)
H4: at (-0.115, -1.316, -3.561)
F5: at (0.238, 4.255, -2.149)
H6: at (-3.086, 2.494, -1.489)
H7: at (1.058, 3.303, 3.948)
Si8: at (-0.257, 1.586, 2.174)
H9: at (3.264, 0.188, -0.459)
N10: at (-1.006, -2.260, -2.154)
C11: at (0.836, -3.082, -0.262)
C12: at (2.072, -0.771, 0.930)
H13: at (-2.536, 5.305, 0.257)
H14: at (3.325, -1.353, 2.464)
H15: at (-1.870, -3.762, -2.960)
H16: at (2.287, -4.343, -1.028)

Bonds of each atom but hydrogen, with their lengths:
C2: F5 2.660, H6 2.056, Si8 3.572, H13 2.062
F5: C2 2.660
Si8: H1 2.795, C2 3.572, H7 2.797, C12 3.539
N10: H4 1.914, C11 2.766, H15 1.911
C11: H3 2.061, N10 2.766, C12 2.879, H16 2.069
C12: Si8 3.539, H9 2.066, C11 2.879, H14 2.064

SMILES: NCC[SiH2]CF

Atoms in the order of the SMILES: N10, C11, C12, Si8, C2, F5